Bonds broken and formed (calculated, gas phase, 298.15 K, bond dissociation enthalpies in kJ/mol, ±2 kJ/mol)

NCc1ccnc(N)c1 + bromine (BrBr) → NCBr + Nc1cc(Br)ccn1; broken C-C in NCc1ccnc(N)c1 399, Br-Br in bromine (BrBr) 192; formed C-Br in NCBr 285, C-Br in Nc1cc(Br)ccn1 341; ΔH 591 - 626 = -35 kJ/mol

C#CC(CN)CC#N + water (O) → N#CCC(O)CN + acetylene (C#C); broken C-C in C#CC(CN)CC#N 521, O-H in water (O) 496; formed C-O in N#CCC(O)CN 416, C-H in acetylene (C#C) 557; ΔH 1017 - 973 = 44 kJ/mol